## Calculated conformers (isolated molecules, atoms numbered as in the SMILES, hydrogens last, machine-learned potential, ±0.1 kcal/mol)

### FC(F)(F)C/C=C\c1cccc(Br)c1

conformer	shape	energy above the lowest (kcal/mol)
1	F1-C2-C5-C6 -62°; C2-C5-C6-C7 117°; C6-C7-C8-C9 -48°	0.00
2	F1-C2-C5-C6 58°; C2-C5-C6-C7 117°; C6-C7-C8-C9 134°	0.08
3	F1-C2-C5-C6 61°; C2-C5-C6-C7 -137°; C6-C7-C8-C9 140°	0.35
4	F1-C2-C5-C6 -179°; C2-C5-C6-C7 -137°; C6-C7-C8-C9 -41°	0.49

### C=C(CC)CO/C=C/c1cccs1

conformer	shape	energy above the lowest (kcal/mol)
1	C1-C2-C3-C4 0°; C1-C2-C5-O6 -142°; C2-C5-O6-C7 73°; C5-O6-C7-C8 -1°; C7-C8-C9-C10 178°	0.00
2	C1-C2-C3-C4 122°; C1-C2-C5-O6 132°; C2-C5-O6-C7 -65°; C5-O6-C7-C8 175°; C7-C8-C9-C10 -179°	0.60
3	C1-C2-C3-C4 -111°; C1-C2-C5-O6 -1°; C2-C5-O6-C7 -179°; C5-O6-C7-C8 0°; C7-C8-C9-C10 179°	0.65
4	C1-C2-C3-C4 119°; C1-C2-C5-O6 143°; C2-C5-O6-C7 -73°; C5-O6-C7-C8 2°; C7-C8-C9-C10 -1°	1.02
5	C1-C2-C3-C4 0°; C1-C2-C5-O6 0°; C2-C5-O6-C7 180°; C5-O6-C7-C8 0°; C7-C8-C9-C10 2°	1.24

### C=C(CC)CO/C=C\c1cccs1

conformer	shape	energy above the lowest (kcal/mol)
1	C1-C2-C3-C4 124°; C1-C2-C5-O6 132°; C2-C5-O6-C7 176°; C5-O6-C7-C8 -178°; C7-C8-C9-C10 -179°	0.00
2	C1-C2-C3-C4 -123°; C1-C2-C5-O6 -133°; C2-C5-O6-C7 68°; C5-O6-C7-C8 -158°; C7-C8-C9-C10 -4°	0.02
3	C1-C2-C3-C4 121°; C1-C2-C5-O6 135°; C2-C5-O6-C7 -68°; C5-O6-C7-C8 157°; C7-C8-C9-C10 4°	0.02
4	C1-C2-C3-C4 -1°; C1-C2-C5-O6 -129°; C2-C5-O6-C7 67°; C5-O6-C7-C8 -166°; C7-C8-C9-C10 -2°	0.07
5	C1-C2-C3-C4 1°; C1-C2-C5-O6 124°; C2-C5-O6-C7 177°; C5-O6-C7-C8 -179°; C7-C8-C9-C10 -1°	0.99

### N[C@@H](Br)CCS

conformer	shape	energy above the lowest (kcal/mol)
1	H7-N1-C2-Br3 -64°; N1-C2-C4-C5 -179°; C2-C4-C5-S6 -55°; C4-C5-S6-H14 81°	0.00
2	H7-N1-C2-Br3 -64°; N1-C2-C4-C5 175°; C2-C4-C5-S6 -59°; C4-C5-S6-H14 -67°	0.37
3	H7-N1-C2-Br3 -63°; N1-C2-C4-C5 57°; C2-C4-C5-S6 60°; C4-C5-S6-H14 -79°	0.70
4	H7-N1-C2-Br3 58°; N1-C2-C4-C5 174°; C2-C4-C5-S6 -179°; C4-C5-S6-H14 62°	1.13
5	H7-N1-C2-Br3 61°; N1-C2-C4-C5 64°; C2-C4-C5-S6 -178°; C4-C5-S6-H14 -62°	1.14

14
N[C@@H](Br)CCS conformer 1, 0.00 kcal/mol
N 1.97 0.80 -0.52
C 0.84 0.33 0.18
Br 0.06 1.74 1.43
C -0.25 -0.13 -0.76
C -1.52 -0.63 -0.10
S -1.27 -1.97 1.10
H 1.75 1.56 -1.15
H 2.72 1.07 0.09
H 1.12 -0.44 0.88
H 0.19 -0.93 -1.36
H -0.50 0.69 -1.44
H -2.05 0.17 0.39
H -2.18 -1.06 -0.86
H -0.90 -1.18 2.12

14
N[C@@H](Br)CCS conformer 2, 0.37 kcal/mol
N 0.42 2.03 -0.72
C 0.14 0.65 -0.75
Br 1.38 -0.36 -2.01
C 0.25 0.02 0.62
C -0.14 -1.45 0.69
S -1.84 -1.79 0.17
H 1.34 2.23 -0.35
H 0.33 2.46 -1.62
H -0.82 0.46 -1.20
H 1.28 0.14 0.98
H -0.39 0.61 1.28
H 0.49 -2.04 0.03
H 0.00 -1.82 1.71
H -2.44 -1.14 1.17

14
N[C@@H](Br)CCS conformer 3, 0.70 kcal/mol
N 0.26 -0.83 1.41
C -0.75 -0.51 0.48
Br -2.58 -0.38 1.32
C -0.50 0.80 -0.23
C 0.85 0.83 -0.95
S 1.03 -0.43 -2.24
H 0.37 -0.12 2.12
H 0.10 -1.72 1.86
H -0.89 -1.32 -0.22
H -0.52 1.61 0.51
H -1.30 0.98 -0.93
H 0.96 1.78 -1.47
H 1.67 0.74 -0.25
H 1.30 -1.45 -1.42

14
N[C@@H](Br)CCS conformer 4, 1.13 kcal/mol
N 1.75 1.43 0.02
C 0.77 0.61 -0.59
Br 1.58 -0.79 -1.82
C -0.09 -0.10 0.44
C -1.25 -0.88 -0.16
S -2.26 -1.69 1.11
H 2.32 1.91 -0.66
H 2.34 0.90 0.65
H 0.18 1.19 -1.29
H 0.54 -0.76 1.03
H -0.47 0.68 1.10
H -1.88 -0.23 -0.77
H -0.88 -1.68 -0.79
H -2.66 -0.58 1.73